Computed electron affinities of radicals (gas phase, 298.15 K, ±0.02 eV)

radical: anion, electron affinity (eV)
COC([O])C(O)CCF: COC([O-])C(O)CCF, 3.059
COC(O)C([O])CCF: COC(O)C([O-])CCF, 2.919
CCc1ccc([S])[nH]1: CCc1ccc([S-])[nH]1, 1.827
CCC1=CC=C(S)[N]1: CCc1ccc(S)[n-]1, 2.089
[CH2]S(=O)(=O)c1cc(C)[nH]n1: [CH2-]S(=O)(=O)c1cc(C)[nH]n1, 2.175
CC1=CC(S(C)(=O)=O)=N[N]1: Cc1cc(S(C)(=O)=O)n[n-]1, 3.708